Conformers, calculated (gas phase, atoms numbered as in the SMILES, hydrogens last, ±0.4 kJ/mol):

C=C(N)CO/C=C/OC(C)=O

conformer: shape | relative energy (kJ/mol)
1: C1-C2-N3-H14 -147°; C1-C2-C4-O5 132°; C2-C4-O5-C6 179°; C4-O5-C6-C7 1°; C6-C7-O8-C9 -175° | 0.00
2: C1-C2-N3-H14 21°; C1-C2-C4-O5 -140°; C2-C4-O5-C6 74°; C4-O5-C6-C7 -3°; C6-C7-O8-C9 -172° | 0.57
3: C1-C2-N3-H14 150°; C1-C2-C4-O5 -130°; C2-C4-O5-C6 68°; C4-O5-C6-C7 -150°; C6-C7-O8-C9 -172° | 4.00
4: C1-C2-N3-H14 150°; C1-C2-C4-O5 -130°; C2-C4-O5-C6 67°; C4-O5-C6-C7 -154°; C6-C7-O8-C9 -175° | 4.05
5: C1-C2-N3-H14 20°; C1-C2-C4-O5 -131°; C2-C4-O5-C6 68°; C4-O5-C6-C7 167°; C6-C7-O8-C9 -178° | 4.79

C=C(N)CO/C=C/Oc1ccccc1

1: C1-C2-N3-H17 -21°; C1-C2-C4-O5 139°; C2-C4-O5-C6 -70°; C4-O5-C6-C7 -5°; C6-C7-O8-C9 -136° | 0.00
2: C1-C2-N3-H17 19°; C1-C2-C4-O5 -133°; C2-C4-O5-C6 -178°; C4-O5-C6-C7 -3°; C6-C7-O8-C9 -133° | 3.18
3: C1-C2-N3-H17 -153°; C1-C2-C4-O5 142°; C2-C4-O5-C6 -74°; C4-O5-C6-C7 6°; C6-C7-O8-C9 135° | 3.44
4: C1-C2-N3-H17 -19°; C1-C2-C4-O5 132°; C2-C4-O5-C6 178°; C4-O5-C6-C7 4°; C6-C7-O8-C9 -9° | 12.96

C=C(N)CO/C=C/SC

1: C1-C2-N3-H12 147°; C1-C2-C4-O5 -132°; C2-C4-O5-C6 -177°; C4-O5-C6-C7 0°; C6-C7-S8-C9 117° | 0.00
2: C1-C2-N3-H12 147°; C1-C2-C4-O5 -132°; C2-C4-O5-C6 -178°; C4-O5-C6-C7 -2°; C6-C7-S8-C9 -115° | 0.06
3: C1-C2-N3-H12 20°; C1-C2-C4-O5 -132°; C2-C4-O5-C6 68°; C4-O5-C6-C7 -175°; C6-C7-S8-C9 -121° | 4.04
4: C1-C2-N3-H12 -22°; C1-C2-C4-O5 142°; C2-C4-O5-C6 -74°; C4-O5-C6-C7 5°; C6-C7-S8-C9 178° | 10.28

C=C(N)CO/C=C\SC

1: C1-C2-N3-H12 149°; C1-C2-C4-O5 -135°; C2-C4-O5-C6 66°; C4-O5-C6-C7 -140°; C6-C7-S8-C9 154° | 0.00
2: C1-C2-N3-H12 18°; C1-C2-C4-O5 -136°; C2-C4-O5-C6 67°; C4-O5-C6-C7 -142°; C6-C7-S8-C9 -60° | 1.61
3: C1-C2-N3-H12 -148°; C1-C2-C4-O5 133°; C2-C4-O5-C6 175°; C4-O5-C6-C7 -162°; C6-C7-S8-C9 161° | 6.36
4: C1-C2-N3-H12 19°; C1-C2-C4-O5 -133°; C2-C4-O5-C6 -172°; C4-O5-C6-C7 -171°; C6-C7-S8-C9 173° | 7.20
5: C1-C2-N3-H12 19°; C1-C2-C4-O5 -133°; C2-C4-O5-C6 -170°; C4-O5-C6-C7 167°; C6-C7-S8-C9 58° | 7.82

C=C(N)CO/C=C/[SiH3]

1: C1-C2-N3-H11 18°; C1-C2-C4-O5 -131°; C2-C4-O5-C6 -180°; C4-O5-C6-C7 0° | 0.00
2: C1-C2-N3-H11 -152°; C1-C2-C4-O5 141°; C2-C4-O5-C6 -76°; C4-O5-C6-C7 2° | 0.90
3: C1-C2-N3-H11 150°; C1-C2-C4-O5 -131°; C2-C4-O5-C6 70°; C4-O5-C6-C7 -179° | 4.36
4: C1-C2-N3-H11 19°; C1-C2-C4-O5 -133°; C2-C4-O5-C6 -172°; C4-O5-C6-C7 -174° | 8.28
5: C1-C2-N3-H11 13°; C1-C2-C4-O5 -6°; C2-C4-O5-C6 -179°; C4-O5-C6-C7 0° | 9.21

C=C(N)CO/C=C\[SiH3]

1: C1-C2-N3-H11 20°; C1-C2-C4-O5 -132°; C2-C4-O5-C6 70°; C4-O5-C6-C7 -159° | 0.00
2: C1-C2-N3-H11 18°; C1-C2-C4-O5 -133°; C2-C4-O5-C6 -173°; C4-O5-C6-C7 176° | 4.70
3: C1-C2-N3-H11 147°; C1-C2-C4-O5 -132°; C2-C4-O5-C6 -171°; C4-O5-C6-C7 -173° | 4.79